Enthalpies of isomers (calculated, gas phase, 298.15 K)

C6H8F2OS (±0.8 kJ/mol):

| isomer | enthalpy above the lowest of these (kJ/mol) |
| --- | --- |
| C=C[C@@H](O/C=C\S)C(F)F | 0 |
| C=C[C@@H](O/C=C/S)C(F)F | 8 |

C16H31NO4S3 (±1.4 kJ/mol):

| isomer | enthalpy above the lowest of these (kJ/mol) |
| --- | --- |
| CO[C@@H]1CS[C@@](CS[C@]2(C(C)C)CC[C@H](CCO)C2)(S(C)(=O)=O)N1 | 0 |
| CO[C@@H]1CS[C@@](CS[C@]2(C(C)C)CC[C@@H](CCO)C2)(S(C)(=O)=O)N1 | 4 |
| CO[C@@H]1CS[C@@](CS[C@@]2(C(C)C)CC[C@H](CCO)C2)(S(C)(=O)=O)N1 | 6 |
| CO[C@@H]1CS[C@](CS[C@@]2(C(C)C)CC[C@@H](CCO)C2)(S(C)(=O)=O)N1 | 8 |

C12H11N7O2S2 (±1.4 kJ/mol):

| isomer | enthalpy above the lowest of these (kJ/mol) |
| --- | --- |
| O=S(=O)(NCc1ncc(/N=C/c2nncs2)[nH]1)c1ccccn1 | 0 |
| O=S(=O)(NCc1ncc(/N=C\c2nncs2)[nH]1)c1ccccn1 | 23 |

C9H11NO2S (±2 kJ/mol):

| isomer | enthalpy above the lowest of these (kJ/mol) |
| --- | --- |
| NS(=O)(=O)c1ccc2c(c1)CCC2 | 0 |
| CN(C)C(=O)CC(=O)c1cccs1 | 12 |
| O=C(Cc1ccncc1)SCCO | 26 |
| O=C(Cc1ccncc1)C[C@@H](O)S | 39 |
| CS(=O)(=O)C(=N)Cc1ccccc1 | 74 |
| CC(=O)C/C(Cc1cccs1)=N/O | 165 |

C8H13NO3 (±2 kJ/mol):

| isomer | enthalpy above the lowest of these (kJ/mol) |
| --- | --- |
| CC(=O)CCO/C=C\NC(C)=O | 0 |
| C=C[C@@H](CO)N/C=C\OC(C)=O | 85 |
| C=C[C@@H](NC(C)=O)O/C=C/CO | 86 |
| C=C[C@@H](O/C=C\COC)C(N)=O | 119 |
| C=C[C@@H](O/C=C/CN)C(=O)OC | 132 |

C5H9NO2S (±0.8 kJ/mol):

| isomer | enthalpy above the lowest of these (kJ/mol) |
| --- | --- |
| CS[C@@H]1NC(=O)[C@H]1CO | 0 |
| CS[C@@H]1NC(=O)[C@@H]1CO | 9 |

C9H9BClNO2 (±3 kJ/mol):

| isomer | enthalpy above the lowest of these (kJ/mol) |
| --- | --- |
| N#C[C@@H](CB(O)O)c1ccc(Cl)cc1 | 0 |
| OB(O)/N=C/C=C/c1ccc(Cl)cc1 | 5 |

C11H20OSi (±1 kJ/mol):

| isomer | enthalpy above the lowest of these (kJ/mol) |
| --- | --- |
| C[Si](C)(C)/C=C/C=C/C=C\CCO | 0 |
| C[Si](C)(C)/C=C/C=C/C=C/CCO | 2 |
| C[Si](C)(C)/C=C/C=C\C=C\CCO | 3 |
| C[Si](C)(C)/C=C/C=C\C=C/CCO | 13 |